Conformers of CC(=O)O[C@H]1CCC[C@H](C)O1 (calculated, gas phase, atoms numbered as in the SMILES, hydrogens last, from a machine-learned potential, ±0.1 kcal/mol):

conformer: shape, ΔE (kcal/mol)
- 1: C1-C2-O4-C5 178°; C2-O4-C5-C6 84°; O4 on C5 axial; C10 on C9 equatorial, 0.00
- 2: C1-C2-O4-C5 174°; C2-O4-C5-C6 152°; O4 on C5 axial; C10 on C9 equatorial, 0.01
- 3: C1-C2-O4-C5 175°; C2-O4-C5-C6 159°; O4 on C5 equatorial; C10 on C9 axial, 3.30
- 4: C1-C2-O4-C5 -11°; C2-O4-C5-C6 167°; O4 on C5 axial; C10 on C9 equatorial, 3.84
- 5: C1-C2-O4-C5 178°; C2-O4-C5-C6 86°; O4 on C5 equatorial; C10 on C9 axial, 4.28